Conformers, calculated (isolated molecules, atoms numbered as in the SMILES, hydrogens last, machine-learned potential, ±0.1 kcal/mol):

C[C@H](N)O[C@@H](N)c1ccnc2c([N+](=O)[O-])[nH]c(Cl)c12:

conformer	shape	energy above the lowest (kcal/mol)
1	C1-C2-N3-H24 178°; C1-C2-O4-C5 -155°; C2-O4-C5-N6 160°; O4-C5-N6-H27 61°; O4-C5-C7-C8 126°	0.00
2	C1-C2-N3-H24 -43°; C1-C2-O4-C5 -170°; C2-O4-C5-N6 -79°; O4-C5-N6-H27 50°; O4-C5-C7-C8 -121°; hydrogen bond N6-H···N3 2.25 Å	0.06
3	C1-C2-N3-H24 157°; C1-C2-O4-C5 69°; C2-O4-C5-N6 101°; O4-C5-N6-H27 56°; O4-C5-C7-C8 -15°	0.43
4	C1-C2-N3-H24 -178°; C1-C2-O4-C5 -85°; C2-O4-C5-N6 166°; O4-C5-N6-H27 58°; O4-C5-C7-C8 127°	0.55
5	C1-C2-N3-H24 -58°; C1-C2-O4-C5 -129°; C2-O4-C5-N6 -63°; O4-C5-N6-H27 61°; O4-C5-C7-C8 -123°	1.17

C[C@H](N)O[C@@H]1CC[C@H](CC(=O)c2cncnn2)CC1:

conformer	shape	energy above the lowest (kcal/mol)
1	C1-C2-N3-H24 177°; C1-C2-O4-C5 -162°; C2-O4-C5-C6 -156°; C7-C8-C9-C10 64°; C8-C9-C10-O11 -103°; O4 on C5 axial; C9 on C8 equatorial	0.00
2	C1-C2-N3-H24 -176°; C1-C2-O4-C5 -85°; C2-O4-C5-C6 -81°; C7-C8-C9-C10 -63°; C8-C9-C10-O11 2°; O4 on C5 axial; C9 on C8 equatorial	2.37
3	C1-C2-N3-H24 46°; C1-C2-O4-C5 62°; C2-O4-C5-C6 -114°; C7-C8-C9-C10 179°; C8-C9-C10-O11 106°; O4 on C5 axial; C9 on C8 equatorial	2.77
4	C1-C2-N3-H24 46°; C1-C2-O4-C5 -139°; C2-O4-C5-C6 -68°; C7-C8-C9-C10 166°; C8-C9-C10-O11 -7°; O4 on C5 axial; C9 on C8 equatorial	3.56
5	C1-C2-N3-H24 -177°; C1-C2-O4-C5 -84°; C2-O4-C5-C6 -85°; C7-C8-C9-C10 166°; C8-C9-C10-O11 -10°	6.40